**Bonds broken and formed, calculated (isolated molecules, 298.15 K, bond dissociation enthalpies in kcal/mol, machine-learned potential, ±0.5 kcal/mol)**

CC(=O)OCOCCN + C -> CCCOCOC(C)=O + N: ΔH -4.6 kcal/mol
  broken: C-N in CC(=O)OCOCCN 88.2, C-H in C 104.7
  formed: C-C in CCCOCOC(C)=O 90.3, N-H in N 107.2

CC(=O)OCOCCO + S -> CC(=O)S + OCCOCO: ΔH 8.5 kcal/mol
  broken: C-O in CC(=O)OCOCCO 97.3, S-H in S 90.9
  formed: C-S in CC(=O)S 74.1, O-H in OCCOCO 105.6

CC(=O)OCOCN + C -> CCOCOC(C)=O + N: ΔH -2.4 kcal/mol
  broken: C-N in CC(=O)OCOCN 88.8, C-H in C 104.7
  formed: C-C in CCOCOC(C)=O 88.7, N-H in N 107.2